Calculated geometry (gas phase, Å, at the energy minimum):

**C=CCCC(=O)O/N=C/C(C)(C)C, C10H17NO2**

30
C=CCCC(=O)O/N=C/C(C)(C)C C10H17NO2
C -2.0699 -5.1019 -0.6969
C -1.9948 -3.9752 0.0098
C -3.0355 -2.8989 -0.0188
C -2.5003 -1.5860 -0.5823
C -1.4472 -0.9702 0.3047
O -1.2310 -1.2546 1.4448
O -0.7849 -0.0085 -0.4047
N 0.2095 0.6531 0.3677
C 0.7689 1.5327 -0.3604
C 1.8726 2.3933 0.1821
C 1.4303 3.8541 0.0571
C 2.1840 2.0615 1.6356
C 3.1110 2.1614 -0.6888
H -2.9186 -5.3069 -1.3371
H -1.2915 -5.8494 -0.6487
H -1.1372 -3.7977 0.6484
H -3.4042 -2.7177 0.9918
H -3.8790 -3.2251 -0.6281
H -2.0835 -1.7231 -1.5798
H -3.3038 -0.8521 -0.6743
H 0.4595 1.6780 -1.3952
H 2.2325 4.5115 0.3927
H 1.1941 4.1092 -0.9769
H 0.5497 4.0468 0.6692
H 2.4899 1.0226 1.7437
H 2.9926 2.7031 1.9867
H 1.3131 2.2172 2.2697
H 2.9012 2.3724 -1.7384
H 3.4550 1.1306 -0.6076
H 3.9175 2.8198 -0.3659

Rotational constants (GHz): 2.100, 0.265, 0.262

**N#C[C@H]1CCCC[C@@H](NO)[C@@H](O)C1, C9H16N2O2**

29
N#C[C@H]1CCCC[C@@H](NO)[C@@H](O)C1 C9H16N2O2
N 2.8984 -1.0609 -3.3176
C 2.2379 -0.8350 -2.3952
C 1.3995 -0.5220 -1.2300
C 1.9548 0.7738 -0.5865
C 1.7073 0.9546 0.9147
C 0.4229 1.6733 1.3328
C -0.8732 1.1593 0.7060
C -0.9862 -0.3658 0.7147
N -2.1928 -0.7514 1.4571
O -2.0282 -2.1167 1.8729
C -1.1037 -0.9632 -0.6876
O -2.3640 -0.6348 -1.2445
C -0.0708 -0.4764 -1.6921
H 1.5396 -1.3494 -0.5275
H 3.0338 0.7598 -0.7391
H 1.5790 1.6314 -1.1497
H 1.7717 -0.0216 1.4007
H 2.5393 1.5313 1.3213
H 0.3491 1.6091 2.4214
H 0.5196 2.7350 1.0968
H -1.7221 1.5940 1.2391
H -0.9673 1.5221 -0.3160
H -0.1202 -0.8130 1.2098
H -2.1985 -0.2360 2.3307
H -2.8179 -2.5483 1.5399
H -1.0119 -2.0512 -0.5877
H -2.9864 -0.6447 -0.5072
H -0.3199 0.5403 -1.9961
H -0.1898 -1.0938 -2.5812

Rotational constants (GHz): 1.104, 0.544, 0.434

**C=Cc1ccc(P(C)C)c(Nc2cc(OCC)ccc2N)c1, C18H23N2OP**

45
C=Cc1ccc(P(C)C)c(Nc2cc(OCC)ccc2N)c1 C18H23N2OP
C 2.6991 -3.5528 2.7091
C 2.5048 -2.6741 1.7208
C 1.2730 -2.4918 0.9428
C 0.1280 -3.2754 1.1286
C -1.0024 -3.0556 0.3587
C -1.0490 -2.0476 -0.6118
P -2.5077 -1.6849 -1.6522
C -3.1017 -0.1606 -0.8095
C -3.7362 -2.8859 -1.0188
C 0.1102 -1.2826 -0.8193
N 0.1560 -0.3160 -1.8379
C 0.4303 1.0402 -1.5885
C 0.5838 1.5594 -0.3014
C 0.8361 2.9175 -0.1260
O 1.0052 3.5051 1.0940
C 0.8851 2.6746 2.2374
C 1.1173 3.5424 3.4490
C 0.9226 3.7593 -1.2308
C 0.7670 3.2335 -2.5052
C 0.5274 1.8787 -2.7051
N 0.3024 1.3231 -3.9821
C 1.2478 -1.5099 -0.0440
H 3.6494 -3.6036 3.2186
H 1.9289 -4.2377 3.0348
H 3.3224 -2.0163 1.4469
H 0.1171 -4.0591 1.8727
H -1.8716 -3.6757 0.5277
H -3.2556 -0.3303 0.2565
H -2.3738 0.6398 -0.9417
H -4.0400 0.1540 -1.2662
H -3.4460 -3.9001 -1.2890
H -4.6879 -2.6702 -1.5033
H -3.8700 -2.8202 0.0615
H -0.5371 -0.4461 -2.5660
H 0.4908 0.8954 0.5433
H -0.1110 2.2231 2.2627
H 1.6217 1.8673 2.1893
H 1.0297 2.9471 4.3566
H 0.3852 4.3464 3.4867
H 2.1121 3.9814 3.4150
H 1.1195 4.8100 -1.0783
H 0.8428 3.8870 -3.3652
H 0.5309 1.9665 -4.7238
H 0.8113 0.4590 -4.1136
H 2.1324 -0.9144 -0.2332

Rotational constants (GHz): 0.269, 0.197, 0.145